**Computed bond lengths and angles (gas phase, atoms numbered as in the SMILES, hydrogens last)**

NCSSCCC(=O)O

bond: length (Å)
N1-C2: 1.431
C2-S3: 1.849
S3-S4: 2.029
S4-C5: 1.821
C5-C6: 1.517
C6-C7: 1.505
C7=O8: 1.205
C7-O9: 1.344

angle: value (degrees)
N1-C2-S3: 116.6
C2-S3-S4: 101.9
S3-S4-C5: 104.7
S4-C5-C6: 114.4
C5-C6-C7: 112.7
C6-C7-O8: 125.5
C6-C7-O9: 111.6
O8-C7-O9: 122.8

NCSSCc1ccc(F)cc1

bond: length (Å)
N1-C2: 1.430
C2-S3: 1.854
S3-S4: 2.029
S4-C5: 1.830
C5-C6: 1.495
C6:C7: 1.393
C7:C8: 1.392
C8:C9: 1.381
C9-F10: 1.342
C9:C11: 1.385
C11:C12: 1.388
C12:C6: 1.396

angle: value (degrees)
N1-C2-S3: 116.7
C2-S3-S4: 102.5
S3-S4-C5: 103.4
S4-C5-C6: 113.1
C5-C6-C7: 120.3
C5-C6-C12: 120.7
C7-C6-C12: 118.9
C6-C7-C8: 121.0
C7-C8-C9: 118.4
C8-C9-F10: 119.0
C8-C9-C11: 122.3
F10-C9-C11: 118.7
C9-C11-C12: 118.4
C11-C12-C6: 121.0